**Computed proton affinities (gas phase, 298.15 K, machine-learned potential, ±2 kJ/mol)**

COC(=O)c1ccc(OC(C)=O)s1

ion formed: atom; proton affinity (kJ/mol)
- COC(=[OH+])c1ccc(OC(C)=O)s1: O; 858.5
- COC(=O)c1ccc(OC(C)=[OH+])s1: O; 807.2

CC(=O)CC(c1ccccc1)c1ccncc1

- CC(=O)CC(c1ccccc1)c1cc[nH+]cc1: N; 970.1
- CC(=[OH+])CC(c1ccccc1)c1ccncc1: O; 850.1

Nc1cnccc1Br

- Nc1c[nH+]ccc1Br: N; 942.2
- [NH3+]c1cnccc1Br: N; 844.0

O=C(O)OCBr

- OC(=[OH+])OCBr: O; 777.2
- O=C(O)[OH+]CBr: O; 685.6
- O=C([OH2+])OCBr: O; 671.2